# Enthalpies of isomers (computed, isolated molecules, 298.15 K)

## C4H9OP (±0.16 kcal/mol)

isomer     enthalpy above the lowest of these (kcal/mol)
COC/C=C\P  1.1
COC/C=C/P  0.0

## C9H15NO (±0.2 kcal/mol)

isomer                     enthalpy above the lowest of these (kcal/mol)
CC[C@@]1(CCO)CC[C@H]1C#N   0.5
CC[C@@]1(CCO)CC[C@@H]1C#N  0.0

## C11H22ClNOSi (±0.7 kcal/mol)

isomer                                           enthalpy above the lowest of these (kcal/mol)
C[Si](C)(C)[C@@H]1CCC[C@@H](Cl)C[C@H]1/C=N\O     23.2
C[C@@]12ONC[C@@H]1CC[C@@H]([Si](C)(C)C)[C@H]2Cl  19.2
CN[C@@H]1C[C@H](C=O)[C@@](CCl)([Si](C)(C)C)C1    0.0

## C12H24N4O2 (±0.3 kcal/mol)

isomer                                              enthalpy above the lowest of these (kcal/mol)
C[C@@H]1N[C@@H](O)[C@@H](CCN)[C@@]1(OCN)C(C)(C)C#N  3.1
C[C@@H]1N[C@@H](O)[C@@H](CCN)[C@]1(OCN)C(C)(C)C#N   1.2
C[C@@H]1N[C@@H](O)[C@H](CCN)[C@@]1(OCN)C(C)(C)C#N   0.0

## C9H10BNO4 (±0.7 kcal/mol)

isomer                               enthalpy above the lowest of these (kcal/mol)
O=C(O)CBCc1ccc([N+](=O)[O-])cc1      114.3
CC(=O)OBCc1ccc([N+](=O)[O-])cc1      89.8
C/C(=C/B(O)O)c1ccc([N+](=O)[O-])cc1  56.0
C#Cc1oc(C)c(NC(C)=O)c1B(O)O          19.6
O=C(/C=C/B(O)O)OCc1ccncc1            0.0

## C2H6NOP (±0.2 kcal/mol)

isomer         enthalpy above the lowest of these (kcal/mol)
N[P@@H]CC=O    9.9
NC(=O)CP       0.4
C[P@@H]C(N)=O  0.0

## C6H11NO3 (±0.2 kcal/mol)

isomer                       enthalpy above the lowest of these (kcal/mol)
N[C@@H](CC(=O)O)C[C@@H]1CO1  1.2
N[C@@H](CC(=O)O)C[C@H]1CO1   0.0

## C14H18ClN3O2S (±0.3 kcal/mol)

isomer                                            enthalpy above the lowest of these (kcal/mol)
O=C(N[C@@H]1CCCSC1)[C@]1(Cl)C[C@H](Oc2ncccn2)C1   0.6
O=C(N[C@@H]1CCCSC1)[C@]1(Cl)C[C@@H](Oc2ncccn2)C1  0.0